Heats of reaction, computed (isolated molecules, 298.15 K, ±3 kJ/mol)

reaction: ΔH (kJ/mol) | ΔG (kJ/mol)
CC(=O)CCC(O)(Br)C(Br)C(F)(F)F = CC(=O)CCC(O)=CC(F)(F)F + BrBr: 70 | 18
CC(O)(O)CCC(O)=CC(F)(F)F = CC(=O)CCC(O)=CC(F)(F)F + O: 13 | -38
CN=C(C)CCC(O)=CC(F)(F)F + O = CC(=O)CCC(O)=CC(F)(F)F + CN: 12 | 6
CC(O)CCC(O)=CC(F)(F)F = CC(=O)CCC(O)=CC(F)(F)F + [H][H]: 51 | 12